Enthalpies of homolysis of O=C(C=CF)OCCl (calculated, gas phase, 298.15 K, from a machine-learned potential, ±0.5 kcal/mol)

| bond | radicals formed | enthalpy of homolysis (kcal/mol) |
| --- | --- | --- |
| C-C | O=[C]OCCl + [CH]=CF | 109.3 |
| C-F | [CH]=CC(=O)OCCl + [F] | 125.5 |
| C-O | O=[C]C=CF + [O]CCl | 95.6 |
| C-O | [O]C(=O)C=CF + [CH2]Cl | 87.1 |
| C-Cl | [CH2]OC(=O)C=CF + [Cl] | 81.9 |
| C-H | O=C([C]=CF)OCCl + [H] | 116.3 |
| C-H | O=C(C=[C]F)OCCl + [H] | 114.1 |
| C-H | O=C(C=CF)O[CH]Cl + [H] | 98.4 |